Conformers of COCc1cc(-c2ccc(Cl)cc2)[nH]n1, computed (gas phase, atoms numbered as in the SMILES, hydrogens last, machine-learned potential, ±0.1 kcal/mol)

conformer	shape	relative energy (kcal/mol)
1	C1-O2-C3-C4 -67°; O2-C3-C4-C5 -58°; C5-C6-C7-C8 -151°	0.00
2	C1-O2-C3-C4 -178°; O2-C3-C4-C5 44°; C5-C6-C7-C8 27°	0.80
3	C1-O2-C3-C4 179°; O2-C3-C4-C5 -29°; C5-C6-C7-C8 153°	0.83
4	C1-O2-C3-C4 68°; O2-C3-C4-C5 -91°; C5-C6-C7-C8 -30°	1.59
5	C1-O2-C3-C4 70°; O2-C3-C4-C5 -88°; C5-C6-C7-C8 -153°	1.62